## Calculated bonds broken and formed (isolated molecules, 298.15 K, bond dissociation enthalpies in kJ/mol, ±2 kJ/mol)

ClCC1=NOCC1 + F → FC1=NOCC1 + CCl; broken C-C in ClCC1=NOCC1 431, F-H in F 570; formed C-F in FC1=NOCC1 522, C-H in CCl 415; ΔH 1001 - 937 = 64 kJ/mol

CCCCCOOC + OO → CCCO + COOCCO; broken C-C in CCCCCOOC 377, O-O in OO 210; formed C-O in CCCO 393, C-O in COOCCO 403; ΔH 587 - 796 = -209 kJ/mol

C=CC(C=O)Cc1ccccc1 + C → C=CC(C=O)CC + c1ccccc1; broken C-C in C=CC(C=O)Cc1ccccc1 432, C-H in C 438; formed C-C in C=CC(C=O)CC 377, C-H in c1ccccc1 471; ΔH 870 - 848 = 22 kJ/mol

CSc1ccc2ccc(F)nc2c1 + S → CSc1ccc2ccc(S)nc2c1 + F; broken C-F in CSc1ccc2ccc(F)nc2c1 527, S-H in S 380; formed C-S in CSc1ccc2ccc(S)nc2c1 354, F-H in F 570; ΔH 907 - 924 = -17 kJ/mol

N#CC1CC(F)C(=O)O1 + N → NC1CC(F)C(=O)O1 + C#N; broken C-C in N#CC1CC(F)C(=O)O1 468, N-H in N 449; formed C-N in NC1CC(F)C(=O)O1 387, C-H in C#N 528; ΔH 917 - 915 = 2 kJ/mol